Calculated interaction energies (isolated molecules, molecules kept rigid in the shapes that they have in contact, zero with the same shapes far apart, ±0.1 kcal/mol):

Clc1ccccc1 (chlorobenzene) and NC(N)=O (urea), C···O:

| distance (Å) | energy (kcal/mol) |
| --- | --- |
| 2.87 | -2.8 |
| 3.07 | -4.2 |
| 3.27 | -4.5 |
| 3.47 | -4.3 |
| 3.67 | -3.9 |
| 3.97 | -3.1 |
| 4.27 | -2.4 |
| 4.77 | -1.6 |
| 5.27 | -1.0 |
| 6.27 | -0.5 |
| 7.27 | -0.2 |
| 9.27 | -0.1 |

Br[C@@H]1C=N1 and ClC(Cl)Cl (chloroform), Br···Cl:

| distance (Å) | energy (kcal/mol) |
| --- | --- |
| 3.60 | -1.9 |
| 3.80 | -4.5 |
| 4.00 | -5.0 |
| 4.20 | -4.7 |
| 4.40 | -4.1 |
| 4.70 | -3.1 |
| 5.00 | -2.3 |
| 5.50 | -1.4 |
| 6.00 | -0.9 |
| 7.00 | -0.4 |
| 8.00 | -0.2 |
| 10.00 | -0.1 |

[NH4+] (ammonium) and C (methane), H···C:

| distance (Å) | energy (kcal/mol) |
| --- | --- |
| 1.75 | -1.9 |
| 1.95 | -4.9 |
| 2.15 | -5.6 |
| 2.35 | -5.3 |
| 2.55 | -4.5 |
| 2.85 | -3.5 |
| 3.15 | -2.6 |
| 3.65 | -1.6 |
| 4.15 | -1.1 |
| 5.15 | -0.5 |
| 6.15 | -0.3 |
| 8.15 | -0.1 |

C[C@@](N)(Br)C#N and C1CO1 (ethylene oxide), Br···C:

| distance (Å) | energy (kcal/mol) |
| --- | --- |
| 3.53 | -4.9 |
| 3.73 | -8.4 |
| 3.93 | -9.3 |
| 4.13 | -8.8 |
| 4.33 | -7.8 |
| 4.63 | -6.1 |
| 4.93 | -4.6 |
| 5.43 | -2.9 |
| 5.93 | -1.9 |
| 6.93 | -0.8 |
| 7.93 | -0.4 |
| 9.93 | -0.2 |

COCC(C)C and CC(C)=O (acetone), O···C:

| distance (Å) | energy (kcal/mol) |
| --- | --- |
| 2.69 | -2.4 |
| 2.89 | -4.8 |
| 3.09 | -5.3 |
| 3.29 | -5.0 |
| 3.49 | -4.4 |
| 3.79 | -3.4 |
| 4.09 | -2.5 |
| 4.59 | -1.5 |
| 5.09 | -1.0 |
| 6.09 | -0.4 |
| 7.09 | -0.2 |
| 9.09 | -0.1 |

c1ccccc1 (benzene) and CNC(C)=O (N-methylacetamide), C···C:

| distance (Å) | energy (kcal/mol) |
| --- | --- |
| 3.20 | -2.7 |
| 3.40 | -4.7 |
| 3.60 | -5.2 |
| 3.80 | -4.9 |
| 4.00 | -4.3 |
| 4.30 | -3.4 |
| 4.60 | -2.6 |
| 5.10 | -1.7 |
| 5.60 | -1.1 |
| 6.60 | -0.5 |
| 7.60 | -0.3 |
| 9.60 | -0.1 |